Computed geometry (gas phase, Å, at the energy minimum):

CC(C)(C)[C@H]1CCC[C@](CN)(CCO)CNC1, C14H30N2O

47
CC(C)(C)[C@H]1CCC[C@](CN)(CCO)CNC1
C -3.1904 -0.9953 1.7111
C -2.5783 -1.7822 0.5505
C -2.3289 -3.2207 1.0132
C -3.5903 -1.8482 -0.5963
C -1.2641 -1.1305 0.0344
C -1.4347 0.3634 -0.2761
C -0.5012 0.9181 -1.3717
C 0.4775 1.9997 -0.9054
C 1.7492 1.5758 -0.1558
C 2.2485 2.8465 0.5610
N 3.5427 2.6585 1.2166
C 2.8737 1.1373 -1.1247
C 2.5355 0.2869 -2.3434
O 2.1840 -1.0482 -2.0601
C 1.4879 0.5487 0.9538
N 1.1836 -0.8244 0.5173
C -0.0927 -1.3820 0.9826
H -3.4795 0.0104 1.4076
H -4.0865 -1.5037 2.0706
H -2.4999 -0.9112 2.5510
H -1.7513 -3.2613 1.9361
H -3.2816 -3.7172 1.2018
H -1.7981 -3.7930 0.2498
H -3.1994 -2.4502 -1.4182
H -4.5166 -2.3096 -0.2512
H -3.8405 -0.8633 -0.9881
H -1.0204 -1.6384 -0.9063
H -2.4620 0.5373 -0.5924
H -1.3177 0.9407 0.6451
H 0.0249 0.0974 -1.8553
H -1.1218 1.3710 -2.1475
H 0.7920 2.5898 -1.7715
H -0.0793 2.6924 -0.2635
H 2.2523 3.6633 -0.1720
H 1.5245 3.1149 1.3339
H 4.2891 2.6510 0.5346
H 3.7302 3.4306 1.8408
H 3.3166 2.0562 -1.5290
H 3.6610 0.6323 -0.5580
H 3.4221 0.2488 -2.9785
H 1.7506 0.7805 -2.9289
H 1.7036 -1.0478 -1.2090
H 0.6704 0.9183 1.5798
H 2.3800 0.5375 1.5809
H 1.9149 -1.4244 0.8704
H -0.3374 -0.9997 1.9827
H 0.0578 -2.4557 1.0773

Rotational constants (GHz): 0.803, 0.261, 0.246

CC(C)(C)[C@H]1CCC[C@@](CN)(CCO)CNC1, C14H30N2O

47
CC(C)(C)[C@H]1CCC[C@@](CN)(CCO)CNC1
C -2.8502 1.0633 2.7328
C -2.7824 -0.0695 1.7075
C -3.9947 0.0253 0.7783
C -2.8822 -1.4067 2.4469
C -1.4784 -0.0107 0.8631
C -1.2475 1.3666 0.2184
C -0.6153 1.3840 -1.1875
C 0.9125 1.5152 -1.2694
C 1.7628 0.2269 -1.2851
C 1.6412 -0.3681 -2.6946
N 2.1691 -1.7362 -2.8162
C 3.1976 0.6595 -0.9274
C 4.3016 -0.3867 -0.8434
O 4.7152 -0.9024 -2.0889
C 1.2192 -0.7627 -0.2533
N 0.9956 -0.1122 1.0339
C -0.2605 -0.4738 1.6751
H -2.8596 2.0416 2.2538
H -2.0081 1.0340 3.4247
H -3.7635 0.9731 3.3228
H -4.9167 -0.0305 1.3587
H -4.0155 0.9581 0.2165
H -3.9968 -0.8002 0.0641
H -2.1291 -1.5008 3.2283
H -2.7666 -2.2458 1.7578
H -3.8612 -1.4945 2.9201
H -1.6370 -0.7317 0.0521
H -2.2146 1.8604 0.1284
H -0.6464 1.9860 0.8879
H -1.0291 2.2495 -1.7088
H -0.9674 0.5149 -1.7524
H 1.1668 2.0673 -2.1798
H 1.2399 2.1338 -0.4336
H 0.5894 -0.3185 -2.9958
H 2.2062 0.2610 -3.3842
H 2.0925 -2.0434 -3.7773
H 1.6156 -2.3809 -2.2675
H 3.1385 1.1478 0.0507
H 3.5145 1.4272 -1.6398
H 5.1794 0.0862 -0.4030
H 4.0087 -1.1987 -0.1654
H 3.9505 -1.3921 -2.4383
H 0.2658 -1.1533 -0.6164
H 1.8872 -1.6250 -0.1600
H 1.7630 -0.3014 1.6617
H -0.3392 -1.5537 1.8547
H -0.2711 0.0180 2.6500

Rotational constants (GHz): 0.991, 0.220, 0.214

N[C@H]1CCCO1, C4H9NO

15
N[C@H]1CCCO1
N 0.6801 1.6136 -1.3415
C 0.5378 0.8237 -0.1602
C -0.9090 0.4950 0.1661
C -0.7751 -0.7739 0.9936
C 0.3630 -1.4846 0.2704
O 1.1958 -0.4552 -0.2623
H 1.6555 1.8064 -1.5216
H 0.3175 1.1102 -2.1409
H 1.0063 1.3722 0.6610
H -1.4441 0.2935 -0.7650
H -1.4067 1.3145 0.6774
H -1.6834 -1.3712 1.0324
H -0.4809 -0.5284 2.0143
H 0.9610 -2.1159 0.9259
H -0.0179 -2.0998 -0.5495

Rotational constants (GHz): 6.716, 3.277, 2.464